Bond dissociation enthalpies, computed (isolated molecules, 298.15 K, ±0.5 kcal/mol)

COC(=O)c1cscc1[N+](=O)[O-]

bond	radicals formed	bond dissociation enthalpy (kcal/mol)
C-H	COC(=O)c1cs[c]c1[N+](=O)[O-] + [H]	120.6
C-H	COC(=O)c1[c]scc1[N+](=O)[O-] + [H]	119.6
C-C	CO[C]=O + O=[N+]([O-])c1[c]csc1	106.6
C-H	[CH2]OC(=O)c1cscc1[N+](=O)[O-] + [H]	99.9
C-O	C[O] + O=[C]c1cscc1[N+](=O)[O-]	99.5
C-O	[CH3] + [O]C(=O)c1cscc1[N+](=O)[O-]	89.4
C-N	COC(=O)c1[c]csc1 + O=[N+][O-]	69.2

COc1cscc1-c1ccccc1

bond	radicals formed	bond dissociation enthalpy (kcal/mol)
C-C	COc1[c]csc1 + [c]1ccccc1	121.5
C-H	COc1[c]scc1-c1ccccc1 + [H]	118.2
C-H	COc1cs[c]c1-c1ccccc1 + [H]	117.6
C-H	COc1cscc1-c1cc[c]cc1 + [H]	112.8
C-H	COc1cscc1-c1[c]cccc1 + [H]	112.5
C-H	COc1cscc1-c1c[c]ccc1 + [H]	112.4
C-O	C[O] + [c]1cscc1-c1ccccc1	101.9
C-H	[CH2]Oc1cscc1-c1ccccc1 + [H]	98.1
C-O	[CH3] + [O]c1cscc1-c1ccccc1	60.2

COc1cscc1Br

bond	radicals formed	bond dissociation enthalpy (kcal/mol)
C-H	COc1cs[c]c1Br + [H]	119.1
C-H	COc1[c]scc1Br + [H]	118.5
C-O	C[O] + Brc1[c]csc1	103.7
C-H	[CH2]Oc1cscc1Br + [H]	98.5
C-Br	COc1[c]csc1 + [Br]	84.1
C-O	[CH3] + [O]c1cscc1Br	61.6

COc1cscc1C(=O)O

bond	radicals formed	bond dissociation enthalpy (kcal/mol)
C-H	COc1cs[c]c1C(=O)O + [H]	119.8
C-H	COc1[c]scc1C(=O)O + [H]	118.8
O-H	COc1cscc1C([O])=O + [H]	109.7
C-C	COc1[c]csc1 + O=[C]O	109.4
C-O	COc1cscc1[C]=O + [OH]	108.9
C-O	C[O] + O=C(O)c1[c]csc1	102.5
C-H	[CH2]Oc1cscc1C(=O)O + [H]	99.5
C-O	[CH3] + [O]c1cscc1C(=O)O	59.6

COc1cscc1C1CC1

bond	radicals formed	bond dissociation enthalpy (kcal/mol)
C-H	COc1[c]scc1C1CC1 + [H]	118.2
C-H	COc1cs[c]c1C1CC1 + [H]	117.4
C-C	COc1[c]csc1 + [CH]1CC1	116.4
C-H	COc1cscc1C1[CH]C1 + [H]	108.4
C-O	C[O] + [c]1cscc1C1CC1	102.2
C-H	COc1cscc1[C]1CC1 + [H]	98.2
C-H	[CH2]Oc1cscc1C1CC1 + [H]	98.0
C-O	[CH3] + [O]c1cscc1C1CC1	59.2

COc1cscc1C=O

bond	radicals formed	bond dissociation enthalpy (kcal/mol)
C-H	COc1cs[c]c1C=O + [H]	119.4
C-H	COc1[c]scc1C=O + [H]	118.6
C-O	C[O] + O=Cc1[c]csc1	103.3
C-C	COc1[c]csc1 + [CH]=O	102.4
C-H	[CH2]Oc1cscc1C=O + [H]	98.6
C-H	COc1cscc1[C]=O + [H]	91.1
C-O	[CH3] + [O]c1cscc1C=O	62.4